Conformers (computed, isolated molecules, atoms numbered as in the SMILES, hydrogens last, ±0.1 kcal/mol)

**NS(=O)(=O)c1nnsc1Cl**

| conformer | shape | energy above the lowest (kcal/mol) |
| --- | --- | --- |
| 1 | H11-N1-S2-O3 -179°; N1-S2-C5-N6 0° | 0.00 |
| 2 | H11-N1-S2-O3 178°; N1-S2-C5-N6 -22° | 0.00 |
| 3 | H11-N1-S2-O3 -9°; N1-S2-C5-N6 -113° | 2.03 |

**NS(=O)(=O)c1noc(/C=N/O)c1OC(F)(F)F**

| conformer | shape | energy above the lowest (kcal/mol) |
| --- | --- | --- |
| 1 | H18-N1-S2-O3 -46°; N1-S2-C5-N6 -2°; O7-C8-C9-N10 -2°; C9-N10-O11-H21 179°; C8-C12-O13-C14 -85° | 0.00 |
| 2 | H18-N1-S2-O3 45°; N1-S2-C5-N6 -18°; O7-C8-C9-N10 178°; C9-N10-O11-H21 -179°; C8-C12-O13-C14 -96° | 0.56 |

**NS(=O)(=O)c1noc(/C=N\O)c1OC(F)(F)F**

| conformer | shape | energy above the lowest (kcal/mol) |
| --- | --- | --- |
| 1 | H18-N1-S2-O3 45°; N1-S2-C5-N6 -3°; O7-C8-C9-N10 -149°; C9-N10-O11-H21 179°; C8-C12-O13-C14 75° | 0.00 |
| 2 | H18-N1-S2-O3 -179°; N1-S2-C5-N6 -1°; O7-C8-C9-N10 -5°; C9-N10-O11-H21 -180°; C8-C12-O13-C14 -86° | 0.35 |
| 3 | H18-N1-S2-O3 46°; N1-S2-C5-N6 16°; O7-C8-C9-N10 2°; C9-N10-O11-H21 180°; C8-C12-O13-C14 92° | 0.35 |
| 4 | H18-N1-S2-O3 178°; N1-S2-C5-N6 84°; O7-C8-C9-N10 -3°; C9-N10-O11-H21 -180°; C8-C12-O13-C14 -94° | 1.12 |
| 5 | H18-N1-S2-O3 -179°; N1-S2-C5-N6 10°; O7-C8-C9-N10 153°; C9-N10-O11-H21 -179°; C8-C12-O13-C14 114° | 1.77 |